Conformers, computed (gas phase, atoms numbered as in the SMILES, hydrogens last, ±0.4 kJ/mol)

CO/C(CCc1ccccc1)=N\COC(C)=O:

| conformer | shape | ΔE (kJ/mol) |
| --- | --- | --- |
| 1 | C1-O2-C3-C4 7°; O2-C3-C4-C5 -109°; C3-C4-C5-C6 64°; C4-C5-C6-C7 89°; C3-N12-C13-O14 168° | 0.0 |
| 2 | C1-O2-C3-C4 -9°; O2-C3-C4-C5 -180°; C3-C4-C5-C6 -180°; C4-C5-C6-C7 -89°; C3-N12-C13-O14 -172° | 8.0 |
| 3 | C1-O2-C3-C4 -18°; O2-C3-C4-C5 -76°; C3-C4-C5-C6 -75°; C4-C5-C6-C7 -96°; C3-N12-C13-O14 169° | 11.4 |
| 4 | C1-O2-C3-C4 16°; O2-C3-C4-C5 81°; C3-C4-C5-C6 179°; C4-C5-C6-C7 -94°; C3-N12-C13-O14 -179° | 12.8 |

COC(=O)C[C@](N)(O)C#N:

| conformer | shape | ΔE (kJ/mol) |
| --- | --- | --- |
| 1 | C1-O2-C3-O4 0°; O2-C3-C5-C6 156°; C3-C5-C6-N7 179°; C5-C6-N7-H16 -67°; C5-C6-O8-H18 -51°; hydrogen bond O8-H···O4 1.93 Å | 0.0 |
| 2 | C1-O2-C3-O4 -1°; O2-C3-C5-C6 -134°; C3-C5-C6-N7 60°; C5-C6-N7-H16 66°; C5-C6-O8-H18 46°; hydrogen bond O8-H···O4 1.92 Å | 4.4 |
| 3 | C1-O2-C3-O4 -1°; O2-C3-C5-C6 154°; C3-C5-C6-N7 175°; C5-C6-N7-H16 72°; C5-C6-O8-H18 -51°; hydrogen bond O8-H···O4 1.94 Å | 6.7 |
| 4 | C1-O2-C3-O4 -1°; O2-C3-C5-C6 -140°; C3-C5-C6-N7 -66°; C5-C6-N7-H16 168°; C5-C6-O8-H18 86°; hydrogen bond N7-H···O4 2.10 Å | 7.1 |
| 5 | C1-O2-C3-O4 1°; O2-C3-C5-C6 132°; C3-C5-C6-N7 60°; C5-C6-N7-H16 84°; C5-C6-O8-H18 161°; hydrogen bond N7-H···O4 2.10 Å | 8.6 |

18
COC(=O)C[C@](N)(O)C#N conformer 1, 0.0 kJ/mol
C 3.0570 -0.9871 0.0368
O 1.6821 -1.1812 -0.3337
C 0.9064 -0.1150 -0.1696
O 1.3061 0.9457 0.2552
C -0.5122 -0.3874 -0.5988
C -1.5258 0.5361 0.0827
N -2.8351 0.2136 -0.4045
O -1.2248 1.8908 -0.1541
C -1.5131 0.2678 1.5495
N -1.4681 0.0588 2.6854
H 3.4980 -0.1954 -0.5619
H 3.5426 -1.9355 -0.1568
H 3.1232 -0.7248 1.0884
H -0.5753 -0.2101 -1.6745
H -0.7645 -1.4273 -0.4108
H -2.8828 0.4656 -1.3841
H -3.5248 0.7709 0.0833
H -0.2887 2.0144 0.0676

18
COC(=O)C[C@](N)(O)C#N conformer 2, 4.4 kJ/mol
C -0.4755 -1.0022 -2.8983
O 0.3395 -0.8931 -1.7200
C 0.0757 0.1662 -0.9607
O -0.7690 0.9900 -1.2284
C 0.9632 0.2340 0.2552
C 0.1164 0.5513 1.4949
N -0.8610 -0.5090 1.6630
O -0.5375 1.7769 1.3926
C 1.0317 0.6645 2.6642
N 1.7553 0.6642 3.5661
H -0.3550 -0.1199 -3.5200
H -0.1228 -1.8888 -3.4104
H -1.5192 -1.1056 -2.6163
H 1.6890 1.0340 0.1121
H 1.4974 -0.7040 0.3847
H -0.4133 -1.3879 1.8914
H -1.4823 -0.2653 2.4237
H -0.9326 1.7946 0.5062

18
COC(=O)C[C@](N)(O)C#N conformer 3, 6.7 kJ/mol
C -0.3254 1.1245 -2.9873
O -0.2627 0.0287 -2.0592
C -0.3796 0.3762 -0.7821
O -0.5177 1.5196 -0.4078
C -0.3497 -0.8181 0.1346
C 0.1397 -0.4578 1.5379
N 0.0385 -1.6251 2.3798
O -0.6561 0.5164 2.1400
C 1.5541 0.0368 1.4367
N 2.6585 0.3673 1.3387
H 0.5016 1.8057 -2.8111
H -0.2535 0.6738 -3.9692
H -1.2643 1.6581 -2.8717
H 0.2637 -1.6028 -0.3036
H -1.3656 -1.1978 0.2464
H 0.7427 -2.3080 2.1335
H 0.2011 -1.3431 3.3387
H -0.7255 1.2454 1.5057

18
COC(=O)C[C@](N)(O)C#N conformer 4, 7.1 kJ/mol
C -2.2560 1.1467 1.8576
O -0.9310 0.6109 1.7137
C -0.7134 -0.0268 0.5652
O -1.5500 -0.1644 -0.2957
C 0.6928 -0.5675 0.4867
C 1.3284 -0.4171 -0.8995
N 0.6305 -1.2351 -1.8554
O 2.6793 -0.8068 -0.8542
C 1.3442 1.0295 -1.2619
N 1.2818 2.1501 -1.5391
H -2.2686 1.6231 2.8301
H -2.9906 0.3481 1.8059
H -2.4500 1.8683 1.0695
H 1.3258 -0.0765 1.2194
H 0.6585 -1.6353 0.7087
H 0.9175 -0.9984 -2.7963
H -0.3696 -1.0882 -1.7694
H 2.6704 -1.7607 -0.9855

CCC(=O)NCn1nnc2c(S)c(NCN)ncc21:

| conformer | shape | ΔE (kJ/mol) |
| --- | --- | --- |
| 1 | C1-C2-C3-O4 13°; C2-C3-N5-C6 176°; C3-N5-C6-N7 -93°; N5-C6-N7-N8 -96°; C10-C11-S12-H28 -11° | 0.0 |
| 2 | C1-C2-C3-O4 -20°; C2-C3-N5-C6 172°; C3-N5-C6-N7 -92°; N5-C6-N7-N8 -97°; C10-C11-S12-H28 9° | 3.0 |
| 3 | C1-C2-C3-O4 12°; C2-C3-N5-C6 -173°; C3-N5-C6-N7 94°; N5-C6-N7-N8 99°; C10-C11-S12-H28 10° | 3.1 |
| 4 | C1-C2-C3-O4 9°; C2-C3-N5-C6 176°; C3-N5-C6-N7 -93°; N5-C6-N7-N8 -96°; C10-C11-S12-H28 -10° | 8.6 |
| 5 | C1-C2-C3-O4 -22°; C2-C3-N5-C6 172°; C3-N5-C6-N7 -93°; N5-C6-N7-N8 -95°; C10-C11-S12-H28 10° | 8.7 |